Enthalpies of isomers (calculated, gas phase, 298.15 K, from a machine-learned potential, ±0.8 kJ/mol)

C7H6O3:

| isomer | enthalpy above the lowest of these (kJ/mol) |
| --- | --- |
| C#CCC(=O)/C=C(\O)C=O | 0.0 |
| C#CCC(=O)/C=C(/O)C=O | 18.4 |

C8H10O2:

| isomer | enthalpy above the lowest of these (kJ/mol) |
| --- | --- |
| C#CC[C@H]1C[C@@H]1CC(=O)O | 0.0 |
| C#CC[C@H]1C[C@H]1CC(=O)O | 6.4 |